Vibrations of Cc1cc(C(F)F)c(/C=N/c2ccccc2)nn1, C13H11F2N3 (computed, gas phase, harmonic)

Vibrational wavenumbers, cm⁻¹: 23, 29, 44, 57, 67, 107, 131, 156, 186, 203, 240, 264, 324, 354, 377, 416, 429, 482, 507, 526, 552, 572, 595, 625, 645, 686, 706, 769, 770, 813, 839, 851, 890, 930, 939, 987, 991, 1001, 1005, 1017, 1018, 1046, 1065, 1096, 1100, 1110, 1153, 1172, 1183, 1190, 1229, 1256, 1269, 1316, 1351, 1363, 1366, 1393, 1410, 1433, 1450, 1486, 1490, 1497, 1526, 1589, 1629, 1641, 1644, 1684, 3050, 3079, 3119, 3160, 3167, 3182, 3189, 3197, 3204, 3212, 3213
Zero-point energy: 137.3 kcal/mol
Entropy at 298.15 K (vibrations below 60 cm^-1 counted as 60): 534.1 J/(mol K)
Rotational constants (GHz): 0.889, 0.209, 0.175